Calculated dissociation curves of C/C(CF)=N/O and phenol (Oc1ccccc1), N···H (isolated molecules, molecules kept rigid in the shapes that they have in contact, zero with the same shapes far apart, ±0.004 eV)

distance (Å): energy (eV)
- 1.53: -0.090
- 1.73: -0.345
- 1.93: -0.401
- 2.13: -0.372
- 2.33: -0.316
- 2.63: -0.230
- 2.93: -0.161
- 3.43: -0.089
- 3.93: -0.051
- 4.93: -0.019
- 5.93: -0.008
- 7.93: -0.002